Computed geometry and vibrations of CC(C)(C)[C@@H]1CC[C@@H](N)[C@H]([N+](=O)[O-])C1, C10H20N2O2 (gas phase, Å, at the energy minimum):

Vibrational wavenumbers, cm⁻¹: 24, 47, 84, 112, 136, 207, 224, 241, 257, 269, 274, 282, 287, 290, 334, 347, 386, 407, 446, 465, 492, 504, 522, 578, 713, 748, 782, 817, 868, 877, 909, 924, 948, 950, 958, 973, 986, 1008, 1039, 1043, 1070, 1093, 1117, 1134, 1148, 1178, 1216, 1245, 1262, 1265, 1284, 1292, 1307, 1334, 1342, 1347, 1359, 1385, 1397, 1401, 1404, 1406, 1414, 1432, 1436, 1487, 1492, 1493, 1498, 1499, 1507, 1516, 1519, 1528, 1600, 1664, 2982, 3001, 3027, 3028, 3029, 3033, 3036, 3043, 3075, 3098, 3099, 3100, 3102, 3106, 3112, 3116, 3119, 3125, 3506, 3590
Zero-point energy: 796.4 kJ/mol
Entropy at 298.15 K (vibrations below 60 cm^-1 counted as 60): 498.9 J/(mol K)
Rotational constants (GHz): 1.121, 0.432, 0.354

34
C10H20N2O2
C -1.18 -0.44 2.64
O 1.40 3.66 0.59
H 1.24 -1.56 1.91
C 0.54 0.80 0.53
C -0.84 -1.21 1.36
H -1.98 0.29 2.46
N 1.75 2.79 -0.19
H -0.32 0.10 3.03
O 2.89 2.66 -0.63
H -0.98 0.70 -2.41
H -0.20 2.39 -0.73
H 2.03 2.64 -2.89
H 0.31 1.35 1.44
C -0.05 0.14 -2.25
C -0.25 -0.88 -1.13
H -1.52 -1.13 3.41
H -2.32 -2.71 1.85
C -2.06 -2.07 1.01
N 1.16 2.13 -2.97
H 1.99 0.57 -1.77
C 0.70 1.79 -0.61
H -1.86 -2.72 0.16
H 0.58 -2.75 0.78
H 1.49 0.28 0.68
C 0.35 -2.12 1.64
H -2.92 -1.45 0.77
H 0.19 -0.37 -3.18
H 0.66 -1.48 -1.03
H 1.16 1.68 -3.88
H -1.05 -1.57 -1.42
H -1.50 0.36 0.07
C 1.06 1.13 -1.92
C -0.57 -0.21 0.21
H 0.11 -2.79 2.47